# Calculated bonds broken and formed (gas phase, 298.15 K, bond dissociation enthalpies in kJ/mol, ±2 kJ/mol)

COC1CC(=O)N(C2CC2)C1 + O (water) → COO (methyl hydroperoxide) + O=C1CCCN1C1CC1
Broken: O-C in COC1CC(=O)N(C2CC2)C1 355.3, O-H in O (water) 496.4
Formed: O-O in COO (methyl hydroperoxide) 184.3, C-H in O=C1CCCN1C1CC1 411.2
ΔH = 851.7 - 595.5 = 256.2 kJ/mol